Enthalpies of isomers (computed, gas phase, 298.15 K)

C9H16O3 (±0.2 kcal/mol)

isomer: ΔH relative to the lowest isomer listed (kcal/mol)
- O[C@@H]([C@H]1CCOC1)[C@H]1CCCO1: 0.0
- O[C@@H]([C@@H]1CCOC1)[C@H]1CCCO1: 0.0
- O[C@@H]([C@@H]1CCOC1)[C@@H]1CCCO1: 0.2
- O[C@@H]([C@H]1CCOC1)[C@@H]1CCCO1: 0.3

C13H23N5S (±0.3 kcal/mol)

- C1CC[C@@]2(CCCc3nnns3)NNCCC[C@@H]2C1: 0.0
- C1CC[C@@]2(CCCc3nnns3)NNCCC[C@H]2C1: 1.4

C7H15BO2 (±0.2 kcal/mol)

- CC[C@@H]1CC[C@H](B(O)O)C1: 0.0
- CC[C@@H]1CC[C@@H](B(O)O)C1: 0.1

C13H12O (±0.6 kcal/mol)

- C#CC1=CCC[C@@H]1Oc1ccccc1: 0.0
- C#C[C@@H]1CCC=C1Oc1ccccc1: 3.3
- CC#CC1=C[C@@H](Oc2ccccc2)C1: 19.0
- CC#C[C@@H]1C=C(Oc2ccccc2)C1: 20.7
- C#C/C(=C/Oc1ccccc1)C1CC1: 22.0
- C#CC[C@@H]1C=C(Oc2ccccc2)C1: 23.4
- CC#C[C@@H]1C=C1c1ccc(OC)cc1: 42.0
- C#CCC1=C[C@@H]1c1ccc(OC)cc1: 49.6

C11H12O4 (±0.2 kcal/mol)

- CC(=O)O/C=C\OCOc1ccccc1: 0.0
- CC(=O)O/C=C/OCOc1ccccc1: 1.0

C14H16O2 (±0.7 kcal/mol)

- O=C(O)C/C=C(\Cc1ccccc1)C1CC1: 0.0
- C=CCCOC(=O)/C=C/Cc1ccccc1: 2.8
- CC(=O)O/C=C(\Cc1ccccc1)C1CC1: 6.5
- O=C(/C=C/[C@@H](O)c1ccccc1)C1CCC1: 17.5
- C=C[C@@H](O/C=C/CC(C)=O)c1ccccc1: 19.2
- CC(=O)C/C=C(\Oc1ccccc1)C1CC1: 21.6
- C=CC/C=C/[C@@H](C=O)c1ccc(OC)cc1: 28.4
- C=CO[C@@H](/C=C\Oc1ccccc1)C1CC1: 46.4

C17H26N2 (±0.3 kcal/mol)

- C[C@@H]1CC[C@H]2CC[C@@H](CCc3ccnnc3)C[C@@H]2C1: 0.0
- C[C@@H]1CC[C@@H]2CC[C@@H](CCc3ccnnc3)C[C@@H]2C1: 0.5
- C[C@@H]1CC[C@@H]2CC[C@H](CCc3ccnnc3)C[C@H]2C1: 2.9
- C[C@@H]1CC[C@@H]2CC[C@H](CCc3ccnnc3)C[C@@H]2C1: 5.7

C11H17P (±0.2 kcal/mol)

- CP(C)/C=C/C=C/C=C/C1CC1: 0.0
- CP(C)/C=C/C=C\C=C/C1CC1: 1.3
- CP(C)/C=C/C=C\C=C\C1CC1: 1.4
- CP(C)/C=C/C=C/C=C\C1CC1: 1.5